Conformers, calculated (isolated molecules, atoms numbered as in the SMILES, hydrogens last, from a machine-learned potential, ±0.1 kcal/mol)

C[Si](C)(C)[C@]12CCC[C@H]1[C@@H](CN[C@@H]1CCCCO1)CC2:

conformer: shape, relative energy (kcal/mol)
1: C1-Si2-C5-C6 -66°; C9-C10-C11-N12 -50°; C10-C11-N12-C13 -73°; C11-N12-C13-C14 -170°; N12 on C13 equatorial, 0.00
2: C1-Si2-C5-C6 50°; C9-C10-C11-N12 -62°; C10-C11-N12-C13 172°; C11-N12-C13-C14 63°; N12 on C13 equatorial, 0.17
3: C1-Si2-C5-C6 50°; C9-C10-C11-N12 -57°; C10-C11-N12-C13 -72°; C11-N12-C13-C14 -150°; N12 on C13 equatorial, 0.86
4: C1-Si2-C5-C6 169°; C9-C10-C11-N12 -176°; C10-C11-N12-C13 59°; C11-N12-C13-C14 49°; N12 on C13 equatorial, 0.95
5: C1-Si2-C5-C6 170°; C9-C10-C11-N12 -178°; C10-C11-N12-C13 55°; C11-N12-C13-C14 -178°; N12 on C13 equatorial, 2.75

CO[C@]1(OC(F)(F)F)CN1C(=O)O:

1: C1-O2-C3-O4 -67°; O2-C3-O4-C5 -63°; C3-O4-C5-F6 76°; C9-N10-C11-O12 -35°; N10-C11-O13-H19 179°, 0.00
2: C1-O2-C3-O4 -48°; O2-C3-O4-C5 -74°; C3-O4-C5-F6 -55°; C9-N10-C11-O12 37°; N10-C11-O13-H19 -177°, 1.71
3: C1-O2-C3-O4 -55°; O2-C3-O4-C5 124°; C3-O4-C5-F6 -48°; C9-N10-C11-O12 -134°; N10-C11-O13-H19 175°, 2.21
4: C1-O2-C3-O4 71°; O2-C3-O4-C5 55°; C3-O4-C5-F6 -82°; C9-N10-C11-O12 30°; N10-C11-O13-H19 1°, 2.50
5: C1-O2-C3-O4 67°; O2-C3-O4-C5 89°; C3-O4-C5-F6 -33°; C9-N10-C11-O12 31°; N10-C11-O13-H19 2°, 3.19